Geometry (calculated, gas phase, Å, at the energy minimum)

**C=C(/C=C/P(C)C)C(C)(C)C, C10H19P**

30
C10H19P
C -0.076 1.929 1.056
C -4.038 -0.919 -0.853
H -0.160 -1.361 0.600
P -2.364 -1.599 -1.200
H 2.458 0.580 -1.093
H 3.580 -0.406 -0.145
C 1.939 0.407 1.008
H -3.028 -1.943 -3.509
H -4.161 0.087 -1.258
C -2.319 -1.282 -3.011
C 2.064 -0.643 2.119
H -4.205 -0.892 0.223
H -4.788 -1.572 -1.298
H 2.394 2.044 2.367
H 2.683 2.420 0.662
C 2.529 -0.154 -0.290
H 3.117 -0.874 2.289
H 1.560 -1.573 1.862
H -2.572 -0.248 -3.250
H 1.641 -0.269 3.051
H 0.507 2.761 1.421
H 2.005 -1.055 -0.611
C -0.375 -0.354 0.256
H -1.567 0.794 -1.037
H -1.323 -1.502 -3.394
C -1.363 -0.198 -0.636
C 2.742 1.637 1.418
H -1.138 2.087 0.928
C 0.468 0.736 0.786
H 3.790 1.361 1.538

Rotational constants (GHz): 1.939, 0.397, 0.378

**C=C(/C=C\P(C)C)C(C)(C)C, C10H19P**

30
C10H19P
H -0.692 -1.016 -2.967
H -3.578 -0.113 -0.745
H -2.251 -1.819 -2.839
C 1.933 2.533 1.870
H 3.385 -0.932 1.842
C -3.004 -0.977 -0.408
H -3.519 -1.875 -0.750
P 1.611 0.726 1.702
C 0.609 0.338 -0.917
H 3.560 0.305 3.087
C -1.587 -0.960 -0.971
C -0.803 0.257 -0.497
H 2.754 2.861 1.230
H 1.039 3.100 1.617
C -1.675 -0.956 -2.502
H 4.061 0.655 1.422
H 2.187 2.747 2.909
H 2.641 0.621 -0.574
C 1.658 0.572 -0.111
H -0.772 -2.246 0.577
H 0.146 -2.280 -0.929
C -1.324 1.228 0.262
H -1.409 -3.113 -0.830
C 3.323 0.138 2.036
H -0.731 2.089 0.532
H 0.812 0.177 -1.971
H -2.999 -0.986 0.682
C -0.858 -2.227 -0.510
H -2.345 1.205 0.612
H -2.171 -0.053 -2.858

Rotational constants (GHz): 1.859, 0.476, 0.450

**CC(C)Cc1cccc(Cc2ccccc2)c1, C17H20**

37
C17H20
C 0.054 -4.227 -1.259
H 0.747 -0.685 -3.666
H 1.728 -2.946 0.491
C -0.472 2.299 1.517
H -0.785 -4.407 -0.584
H -1.398 0.136 -0.060
C 0.399 2.245 -1.995
H -1.566 -2.015 -1.039
H 0.541 1.008 5.036
C 0.442 -2.755 -1.239
H -1.062 -2.274 -2.703
C 0.811 1.343 -2.974
H -1.840 1.429 4.503
H -0.244 -4.547 -2.258
H -1.937 2.903 0.091
H 1.626 2.218 1.073
C 1.231 1.597 3.087
C -0.730 -1.895 -1.733
C 0.424 0.012 -2.904
H 0.707 3.281 -2.048
H -0.411 3.755 -0.053
C -0.379 -0.438 -1.852
C 0.258 1.368 4.057
H 0.075 -2.464 0.870
C 0.890 -2.335 0.155
C -1.077 1.605 3.757
C -0.854 2.775 0.136
H 1.435 1.682 -3.789
H 0.883 -4.855 -0.933
C -0.787 0.477 -0.889
H -2.479 2.249 2.263
H 2.273 1.414 3.312
C -0.408 1.820 -0.945
C 0.867 2.056 1.829
C -1.437 2.068 2.493
H 1.197 -1.290 0.184
H 1.277 -2.604 -1.931

Rotational constants (GHz): 0.631, 0.309, 0.237